Vibrations of ClC1=C[C@@H](c2ccccc2)C1, C10H9Cl, computed (isolated molecules, harmonic)

Harmonic vibrations (cm^-1): 28, 59, 126, 239, 256, 306, 355, 398, 410, 528, 542, 598, 627, 711, 750, 771, 848, 861, 902, 910, 935, 965, 989, 1006, 1009, 1020, 1050, 1095, 1101, 1152, 1173, 1183, 1198, 1204, 1225, 1274, 1304, 1345, 1376, 1478, 1490, 1533, 1629, 1639, 1654, 3067, 3069, 3128, 3171, 3172, 3186, 3196, 3208, 3229
Zero-point energy: 99.6 kcal/mol
Entropy at 298.15 K (vibrations below 60 cm^-1 counted as 60): 403.4 J/(mol K)
Rotational constants (GHz): 3.010, 0.448, 0.414